Relaxed molecules, calculated positions (Å). Atoms in the order of the SMILES, hydrogens last

CC(=O)O[C@H]1O[C@@H]1[S@](C)=O

Bonds of each atom but hydrogen, with their lengths:
C1: C2 1.495, H11 1.088, H12 1.087, H13 1.084
C2: C1 1.495, O3 1.196, O4 1.371
O3: C2 1.196
O4: C2 1.371, C5 1.389
C5: O4 1.389, O6 1.411, C7 1.450, H14 1.080
O6: C5 1.411, C7 1.429
C7: C5 1.450, O6 1.429, S8 1.805, H15 1.085
S8: C7 1.805, C9 1.794, O10 1.479
C9: S8 1.794, H16 1.089, H17 1.086, H18 1.088
O10: S8 1.479

Positions:
C1 -1.955 -2.099 2.384
C2 -1.009 -0.998 2.026
O3 -0.316 -0.374 2.775
O4 -1.029 -0.776 0.673
C5 -0.195 0.251 0.249
O6 1.098 -0.136 -0.162
C7 0.152 0.257 -1.159
S8 0.424 1.853 -1.958
C9 2.086 1.457 -2.506
O10 0.552 2.857 -0.880
H11 -1.664 -3.010 1.866
H12 -2.959 -1.839 2.057
H13 -1.936 -2.255 3.457
H14 -0.240 1.163 0.826
H15 -0.204 -0.531 -1.815
H16 2.678 1.201 -1.629
H17 2.476 2.347 -2.991
H18 2.043 0.629 -3.211

C=C/C=C(/C(=O)OC)C1CC1

Bonds of each atom but hydrogen, with their lengths:
C1: C2 1.340, H12 1.080, H13 1.082
C2: C1 1.340, C3 1.449, H14 1.080
C3: C2 1.449, C4 1.347, H15 1.084
C4: C3 1.347, C5 1.491, C9 1.487
C5: C4 1.491, O6 1.208, O7 1.345
O6: C5 1.208
O7: C5 1.345, C8 1.430
C8: O7 1.430, H16 1.084, H17 1.087, H18 1.087
C9: C4 1.487, C10 1.505, C11 1.503, H19 1.082
C10: C9 1.505, C11 1.500, H20 1.080, H21 1.079
C11: C9 1.503, C10 1.500, H22 1.078, H23 1.081

C3=C4 E: C2 and C5 on opposite sides

Positions:
C1 -0.844 -3.151 2.041
C2 -0.232 -2.041 1.605
C3 -0.834 -1.174 0.612
C4 -0.297 -0.044 0.112
C5 -1.167 0.735 -0.815
O6 -2.204 0.344 -1.295
O7 -0.671 1.962 -1.052
C8 -1.483 2.765 -1.912
C9 1.051 0.489 0.444
C10 2.261 -0.405 0.404
C11 2.065 0.639 -0.655
H12 -0.395 -3.786 2.790
H13 -1.811 -3.441 1.652
H14 0.730 -1.762 2.010
H15 -1.821 -1.448 0.256
H16 -0.971 3.717 -1.989
H17 -1.576 2.296 -2.888
H18 -2.475 2.893 -1.486
H19 1.063 1.277 1.186
H20 3.031 -0.247 1.144
H21 2.111 -1.434 0.115
H22 2.692 1.516 -0.642
H23 1.775 0.299 -1.639

C=CC/C(CC#N)=N\O

Bonds of each atom but hydrogen, with their lengths:
C1: C2 1.332, H10 1.081, H11 1.083
C2: C1 1.332, C3 1.503, H12 1.083
C3: C2 1.503, C4 1.503, H13 1.091, H14 1.087
C4: C3 1.503, C5 1.505, N8 1.277
C5: C4 1.505, C6 1.464, H15 1.092, H16 1.089
C6: C5 1.464, N7 1.156
N7: C6 1.156
N8: C4 1.277, O9 1.401
O9: N8 1.401, H17 0.961

C4=N8 E: C5 and O9 on opposite sides

Positions:
C1 -0.625 0.399 2.430
C2 -1.109 0.246 1.199
C3 -0.562 -0.737 0.202
C4 0.092 -0.004 -0.935
C5 1.487 0.528 -0.748
C6 2.441 -0.539 -0.441
N7 3.174 -1.394 -0.179
N8 -0.447 0.284 -2.056
O9 -1.768 -0.176 -2.128
H10 -1.046 1.125 3.111
H11 0.194 -0.210 2.791
H12 -1.931 0.863 0.857
H13 0.180 -1.376 0.682
H14 -1.358 -1.363 -0.194
H15 1.497 1.236 0.083
H16 1.800 1.051 -1.650
H17 -2.018 0.067 -3.023

N[C@H]1N[C@H]1C(F)F

Bonds of each atom but hydrogen, with their lengths:
N1: C2 1.435, H8 1.010, H9 1.012
C2: N1 1.435, N3 1.462, C4 1.478, H10 1.083
N3: C2 1.462, C4 1.470, H11 1.017
C4: C2 1.478, N3 1.470, C5 1.489, H12 1.082
C5: C4 1.489, F6 1.363, F7 1.359, H13 1.088
F6: C5 1.363
F7: C5 1.359

Positions:
N1 -1.476 0.267 0.673
C2 -0.200 0.914 0.566
N3 0.944 0.243 1.181
C4 0.826 0.274 -0.284
C5 0.494 -0.984 -1.009
F6 0.009 -0.681 -2.246
F7 1.622 -1.718 -1.201
H8 -1.943 0.550 1.523
H9 -2.073 0.525 -0.102
H10 -0.159 1.992 0.666
H11 0.630 -0.665 1.514
H12 1.561 0.887 -0.789
H13 -0.239 -1.602 -0.495